Calculated bond lengths and angles (isolated molecules, atoms numbered as in the SMILES, hydrogens last)

C=CC/C=N/OC(=O)CC(=O)OC

bond     length (Å)
C1=C2    1.331
C2-C3    1.503
C3-C4    1.495
C4=N5    1.271
N5-O6    1.414
O6-C7    1.368
C7=O8    1.195
C7-C9    1.510
C9-C10   1.510
C10=O11  1.202
C10-O12  1.340
O12-C13  1.432
C1-H14   1.082
C1-H15   1.080
C2-H16   1.084
C3-H17   1.092
C3-H18   1.089
C4-H19   1.087
C9-H20   1.086
C9-H21   1.088
C13-H22  1.084
C13-H23  1.087
C13-H24  1.086

angle        value (degrees)
C1-C2-C3     123.3
C2-C3-C4     110.8
C3-C4-N5     118.2
C4-N5-O6     110.1
N5-O6-C7     112.5
O6-C7-O8     117.9
O6-C7-C9     117.5
O8-C7-C9     124.6
C7-C9-C10    114.7
C9-C10-O11   124.7
C9-C10-O12   111.0
O11-C10-O12  124.2
C10-O12-C13  114.6

C=CC/C=N\OC(=O)CC(=O)OC

bond     length (Å)
C1=C2    1.331
C2-C3    1.507
C3-C4    1.495
C4=N5    1.276
N5-O6    1.420
O6-C7    1.364
C7=O8    1.191
C7-C9    1.513
C9-C10   1.509
C10=O11  1.203
C10-O12  1.339
O12-C13  1.433
C1-H14   1.082
C1-H15   1.080
C2-H16   1.084
C3-H17   1.091
C3-H18   1.091
C4-H19   1.083
C9-H20   1.086
C9-H21   1.088
C13-H22  1.084
C13-H23  1.086
C13-H24  1.087

angle        value (degrees)
C1-C2-C3     125.7
C2-C3-C4     113.1
C3-C4-N5     127.9
C4-N5-O6     109.0
N5-O6-C7     112.9
O6-C7-O8     126.1
O6-C7-C9     108.1
O8-C7-C9     125.8
C7-C9-C10    112.5
C9-C10-O11   125.3
C9-C10-O12   110.5
O11-C10-O12  124.2
C10-O12-C13  114.5

C=CC/C=N\OC(=O)CC1CCC1

bond     length (Å)
C1=C2    1.331
C2-C3    1.504
C3-C4    1.500
C4=N5    1.276
N5-O6    1.415
O6-C7    1.375
C7=O8    1.197
C7-C9    1.504
C9-C10   1.511
C10-C11  1.544
C11-C12  1.545
C12-C13  1.545
C13-C10  1.545
C1-H14   1.082
C1-H15   1.080
C2-H16   1.083
C3-H17   1.089
C3-H18   1.089
C4-H19   1.083
C9-H20   1.091
C9-H21   1.091
C10-H22  1.090
C11-H23  1.086
C11-H24  1.091
C12-H25  1.089
C12-H26  1.087
C13-H27  1.088
C13-H28  1.091

angle        value (degrees)
C1-C2-C3     123.7
C2-C3-C4     110.5
C3-C4-N5     127.1
C4-N5-O6     109.7
N5-O6-C7     113.8
O6-C7-O8     116.5
O6-C7-C9     118.1
O8-C7-C9     125.4
C7-C9-C10    111.5
C9-C10-C11   119.3
C9-C10-C13   117.8
C11-C10-C13  88.1
C10-C11-C12  88.2
C11-C12-C13  88.1